Proton affinities (calculated, gas phase, 298.15 K, machine-learned potential, ±0.5 kcal/mol)

**c1ccc2c(c1)CN2**

ion formed: atom | proton affinity (kcal/mol)
c1ccc2c(c1)C[NH2+]2: N | 220.0

**c1ccc2c(c1)NCO2**

c1ccc2c(c1)[NH2+]CO2: N | 210.3
c1ccc2c(c1)NC[OH+]2: O | 184.2

**c1ccc2nocc2c1**

c1ccc2[nH+]occ2c1: N | 212.0

**c1ccc2nonc2c1**

c1ccc2[nH+]onc2c1: N | 196.4

**c1ccc2nsnc2c1**

c1ccc2[nH+]snc2c1: N | 205.3

**c1ccc2ocnc2c1**

c1ccc2oc[nH+]c2c1: N | 212.8

**c1ccc2oncc2c1**

c1ccc2o[nH+]cc2c1: N | 206.7